Reaction thermochemistry, calculated (gas phase, 298.15 K, ±0.6 to 1.2 kcal/mol)

| reaction | type | heat of reaction (kcal/mol) | ΔG (kcal/mol) |
| --- | --- | --- | --- |
| NC1CN(B(O)O)C2OCCC12C=O + hydrogen ([H][H]) → NC1CN(B(O)O)C2OCCC12CO | hydrogenation of the C=O bond | -17.3 | -8.2 |
| NC1CN(B(O)O)C2OCCC12C=O + methanol (CO) → COC(O)C12CCOC1N(B(O)O)CC2N | addition of methanol to the carbonyl group | -12.4 | 1.1 |
| C=Cc1sc(NC)c(S(=O)(=O)Nc2cccnc2)c1OC + nitric acid (O[N+](=O)[O-]) → C=Cc1sc(NC)c(S(=O)(=O)Nc2cccnc2[N+](=O)[O-])c1OC + water (O) | nitration of the aromatic ring with nitric acid | -27.9 | -26.0 |
| C=Cc1sc(NC)c(S(=O)(=O)Nc2cccnc2)c1OC + hydrogen chloride (Cl) → CNc1sc(CCCl)c(OC)c1S(=O)(=O)Nc1cccnc1 | addition of hydrogen chloride to the C=C bond | -10.8 | 0.2 |
| CC(=O)OCC(O)CCl + water (O) → acetic acid (CC(=O)O) + OCC(O)CCl | hydrolysis of the C(=O)-O bond | 2.7 | 1.0 |
| CC(=O)OCC(O)CCl + chlorine (ClCl) → CC(=O)OC(Cl)C(O)CCl + hydrogen chloride (Cl) | chlorination of a saturated carbon | -28.6 | -28.3 |
| CC=COCc1ccc(F)cc1 + bromine (BrBr) → CC(Br)C(Br)OCc1ccc(F)cc1 | addition of bromine to the C=C bond | -31.8 | -19.7 |
| CC=COCc1ccc(F)cc1 + chlorine (ClCl) → Fc1ccc(COC=CCCl)cc1 + hydrogen chloride (Cl) | chlorination of a saturated carbon | -28.5 | -27.8 |
| NC(=O)c1ccc(N)cc1 + chlorine (ClCl) → NC(=O)c1ccc(N)cc1Cl + hydrogen chloride (Cl) | chlorination of the aromatic ring | -27.2 | -26.6 |
| NC(=O)c1ccc(N)cc1 + nitric acid (O[N+](=O)[O-]) → NC(=O)c1ccc(N)c([N+](=O)[O-])c1 + water (O) | nitration of the aromatic ring with nitric acid | -32.2 | -30.9 |
| N#CC1CNCCO1 + chlorine (ClCl) → N#CC1OCCNC1Cl + hydrogen chloride (Cl) | chlorination of a saturated carbon | -32.4 | -31.9 |
| N#CC1CNCCO1 + methane (C) → hydrogen cyanide (C#N) + CC1CNCCO1 | exchange of groups with methane | 4.3 | 4.0 |
| C=CCC(O)(C#N)CC + bromine (BrBr) → CCC(O)(C#N)CC(Br)CBr | addition of bromine to the C=C bond | -26.8 | -14.9 |
| C=CCC(O)(C#N)CC + 1,3-butadiene (C=CC=C) → CCC(O)(C#N)CC1CC=CCC1 | Diels-Alder reaction with 1,3-butadiene | -37.0 | -22.0 |
| c1ccc(Oc2cccc(C3CO3)c2)cc1 + water (O) → OCC(O)c1cccc(Oc2ccccc2)c1 | opening of the epoxide with water | -21.8 | -11.2 |
| c1ccc(Oc2cccc(C3CO3)c2)cc1 + chlorine (ClCl) → Clc1ccc(Oc2cccc(C3CO3)c2)cc1 + hydrogen chloride (Cl) | chlorination of the aromatic ring | -28.8 | -28.0 |
| O=C(O)c1cccnc1-c1ccccc1 → 2-phenylpyridine (c1ccc(-c2ccccn2)cc1) + carbon dioxide (O=C=O) | loss of carbon dioxide | -9.8 | -20.6 |
| O=C(O)c1cccnc1-c1ccccc1 + nitric acid (O[N+](=O)[O-]) → O=C(O)c1cccnc1-c1ccc([N+](=O)[O-])cc1 + water (O) | nitration of the aromatic ring with nitric acid | -30.5 | -28.9 |
| NC(=O)c1ncccc1S + chlorine (ClCl) → NC(=O)c1nccc(Cl)c1S + hydrogen chloride (Cl) | chlorination of the aromatic ring | -28.3 | -27.6 |
| NC(=O)c1ncccc1S + methane (C) → Cc1ncccc1S + formamide (NC=O) | exchange of groups with methane | 11.5 | 8.3 |
| C#CCC1C=CCCC1Cc1ccccc1 + hydrogen ([H][H]) → C#CCC1CCCCC1Cc1ccccc1 | hydrogenation of the C=C bond | -27.0 | -18.1 |
| C#CCC1C=CCCC1Cc1ccccc1 + hydrogen chloride (Cl) → C#CCC1CC(Cl)CCC1Cc1ccccc1 | addition of hydrogen chloride to the C=C bond | -17.0 | -5.8 |